**Conformers, calculated (gas phase, atoms numbered as in the SMILES, hydrogens last, from a machine-learned potential, ±0.004 eV)**

**Cc1c[nH]c(C#C[C@]2(CC(=O)c3cnsc3)Cc3ccccc32)n1**

conformer,shape,ΔE (eV)
1,C7-C8-C9-C10 -64°; C8-C9-C10-O11 -90°; C9-C10-C12-C13 7°; hydrogen bond N4-H···N14 2.17 Å,0.000
2,C7-C8-C9-C10 -69°; C8-C9-C10-O11 -84°; C9-C10-C12-C13 175°,0.040
3,C7-C8-C9-C10 -56°; C8-C9-C10-O11 -81°; C9-C10-C12-C13 -158°,0.066
4,C7-C8-C9-C10 56°; C8-C9-C10-O11 -89°; C9-C10-C12-C13 -174°; hydrogen bond N4-H···O11 2.27 Å,0.091

**C=C[C@H]1C[C@H](/C=N/[C@]23CCCc4snnc4[C@H]2CCCO3)O1**

conformer,shape,ΔE (eV)
1,C1-C2-C3-C4 -103°; C4-C5-C6-N7 20°; C6-N7-C8-C9 -128°; N7 on C8 equatorial; C9 on C8 axial; C16 on C17 equatorial,0.000
2,C1-C2-C3-C4 -104°; C4-C5-C6-N7 17°; C6-N7-C8-C9 -98°; N7 on C8 axial; C9 on C8 equatorial; C16 on C17 axial,0.104
3,C1-C2-C3-C4 -104°; C4-C5-C6-N7 18°; C6-N7-C8-C9 -94°; N7 on C8 axial; C9 on C8 equatorial; C16 on C17 axial,0.114
4,C1-C2-C3-C4 -103°; C4-C5-C6-N7 17°; C6-N7-C8-C9 -132°,0.149
5,C1-C2-C3-C4 -104°; C4-C5-C6-N7 72°; C6-N7-C8-C9 -93°; N7 on C8 axial; C9 on C8 equatorial; C16 on C17 axial,0.159

**C=C[C@H]1C[C@H](/C=N/[C@@]23CCCc4snnc4[C@H]2CCCO3)O1**

conformer,shape,ΔE (eV)
1,C1-C2-C3-C4 -105°; C4-C5-C6-N7 18°; C6-N7-C8-C9 89°; N7 on C8 axial; C9 on C8 equatorial; C16 on C17 equatorial,0.000
2,C1-C2-C3-C4 127°; C4-C5-C6-N7 120°; C6-N7-C8-C9 90°; N7 on C8 axial; C9 on C8 equatorial; C16 on C17 equatorial,0.022
3,C1-C2-C3-C4 -104°; C4-C5-C6-N7 75°; C6-N7-C8-C9 90°; N7 on C8 axial; C9 on C8 equatorial; C16 on C17 equatorial,0.052
4,C1-C2-C3-C4 25°; C4-C5-C6-N7 -68°; C6-N7-C8-C9 96°; N7 on C8 axial; C9 on C8 equatorial; C16 on C17 equatorial,0.097
5,C1-C2-C3-C4 -103°; C4-C5-C6-N7 106°; C6-N7-C8-C9 -51°; N7 on C8 axial; C9 on C8 equatorial; C16 on C17 equatorial,0.135